Computed bonds broken and formed (gas phase, 298.15 K, bond dissociation enthalpies in kJ/mol, ±2 kJ/mol)

C=C(C)C(CNC(C)=O)(OC)OC + hydrogen, [H][H] -> acetaldehyde, CC=O + C=C(C)C(CN)(OC)OC: ΔH 50.8 kJ/mol
  broken: C-N in C=C(C)C(CNC(C)=O)(OC)OC 405.8, H-H in hydrogen, [H][H] 435.4
  formed: C-H in acetaldehyde, CC=O 372.9, N-H in C=C(C)C(CN)(OC)OC 417.5

N#CCC(=O)Nc1cccc(Cl)c1 + hydrogen, [H][H] -> N#CCC(=O)Nc1ccccc1 + hydrogen chloride, Cl: ΔH -63.5 kJ/mol
  broken: C-Cl in N#CCC(=O)Nc1cccc(Cl)c1 404.1, H-H in hydrogen, [H][H] 435.4
  formed: C-H in N#CCC(=O)Nc1ccccc1 471.9, Cl-H in hydrogen chloride, Cl 431.1

CC(C=O)CCl + water, O -> CC(O)C=O + chloromethane, CCl: ΔH 42.2 kJ/mol
  broken: C-C in CC(C=O)CCl 323.4, O-H in water, O 496.4
  formed: C-O in CC(O)C=O 362.8, C-H in chloromethane, CCl 414.8